# Reaction enthalpies from bond strengths, computed (isolated molecules, 298.15 K, bond dissociation enthalpies in kcal/mol, ±0.5 kcal/mol)

OCC=CCC1CC1 + C → CCC=CCC1CC1 + O
Broken: C-O in OCC=CCC1CC1 79.4, C-H in C 104.7
Formed: C-C in CCC=CCC1CC1 74.9, O-H in O 118.6
ΔH = 184.1 - 193.5 = -9.4 kcal/mol

N#CC[N+](=O)[O-] + ClCl → Cl + N#CC(Cl)[N+](=O)[O-]
Broken: H-C in N#CC[N+](=O)[O-] 93.1, Cl-Cl in ClCl 57.8
Formed: H-Cl in Cl 103.0, C-Cl in N#CC(Cl)[N+](=O)[O-] 67.1
ΔH = 150.9 - 170.1 = -19.2 kcal/mol